**Bond dissociation enthalpies, calculated (isolated molecules, 298.15 K, from a machine-learned potential, ±0.5 kcal/mol)**

**S=CCc1cccs1**

| bond | radicals formed | bond dissociation enthalpy (kcal/mol) |
| --- | --- | --- |
| C-C | [CH]=S + [CH2]c1cccs1 | 69.7 |
| C-C | [CH2]C=S + [c]1cccs1 | 87.6 |
| C-H | S=[C]Cc1cccs1 + [H] | 92.9 |
| C-H | S=C[CH]c1cccs1 + [H] | 70.5 |
| C-H | S=CCc1[c]ccs1 + [H] | 115.5 |
| C-H | S=CCc1c[c]cs1 + [H] | 115.5 |
| C-H | S=CCc1cc[c]s1 + [H] | 117.7 |

**NC(=O)C1CC(C(F)(F)F)CCC1=O**

| bond | radicals formed | bond dissociation enthalpy (kcal/mol) |
| --- | --- | --- |
| C-N | [NH2] + O=[C]C1CC(C(F)(F)F)CCC1=O | 101.6 |
| C-C | N[C]=O + O=C1[CH]CC(C(F)(F)F)CC1 | 79.5 |
| C-C | NC(=O)C1C[CH]CCC1=O + F[C](F)F | 100.2 |
| C-F | NC(=O)C1CC([C](F)F)CCC1=O + [F] | 127.8 |
| N-H | [NH]C(=O)C1CC(C(F)(F)F)CCC1=O + [H] | 114.2 |
| C-H | NC(=O)[C]1CC(C(F)(F)F)CCC1=O + [H] | 87.0 |
| C-H | NC(=O)C1[CH]C(C(F)(F)F)CCC1=O + [H] | 100.1 |
| C-H | NC(=O)C1C[C](C(F)(F)F)CCC1=O + [H] | 99.9 |
| C-H | NC(=O)C1CC(C(F)(F)F)[CH]CC1=O + [H] | 98.6 |
| C-H | NC(=O)C1CC(C(F)(F)F)C[CH]C1=O + [H] | 89.9 |

**COCC(=O)N(C)CC(C)=O**

| bond | radicals formed | bond dissociation enthalpy (kcal/mol) |
| --- | --- | --- |
| C-O | [CH3] + CC(=O)CN(C)C(=O)C[O] | 84.9 |
| C-O | C[O] + [CH2]C(=O)N(C)CC(C)=O | 81.4 |
| C-C | [CH2]OC + CC(=O)CN(C)[C]=O | 82.6 |
| C-N | COC[C]=O + C[N]CC(C)=O | 92.2 |
| C-N | COCC(=O)[N]CC(C)=O + [CH3] | 91.7 |
| C-N | C[N]C(=O)COC + [CH2]C(C)=O | 85.6 |
| C-C | [CH2]N(C)C(=O)COC + C[C]=O | 77.3 |
| C-C | COCC(=O)N(C)C[C]=O + [CH3] | 85.9 |
| C-H | [CH2]OCC(=O)N(C)CC(C)=O + [H] | 98.3 |
| C-H | CO[CH]C(=O)N(C)CC(C)=O + [H] | 91.1 |
| C-H | [CH2]N(CC(C)=O)C(=O)COC + [H] | 94.3 |
| C-H | COCC(=O)N(C)[CH]C(C)=O + [H] | 86.8 |
| C-H | [CH2]C(=O)CN(C)C(=O)COC + [H] | 97.1 |